# Isomers (computed, isolated molecules, 298.15 K)

## C8H14N4O3S (±0.011 eV)

isomer: enthalpy above the lowest of these (eV)
- NS(=O)(=O)[C@H]1CCC[C@@H]1CNc1cnon1: 0.000
- NS(=O)(=O)[C@H]1CCC[C@H]1CNc1cnon1: 0.137

## C5H8N4O4S (±0.03 eV)

- CNS(=O)(=O)c1nc(C(=O)OC)n[nH]1: 0.000
- CS(=O)(=O)[C@H](O)ONc1cnncn1: 2.483
- COc1cnnc(S(=O)(=O)CNO)n1: 2.907

## C7H11F2N (±0.009 eV)

- FC(F)[N@]1C[C@H]1C1CCC1: 0.000
- FC(F)[N@]1C[C@@H]1C1CCC1: 0.155

## C14H20N4O3S (±0.014 eV)

- N#C[C@]1(C=O)CCCS[C@H]1C(=O)N[C@@H]1N[C@@H]2NCCC[C@@H]2O1: 0.000
- N#C[C@]1(C=O)CCCS[C@H]1C(=O)N[C@H]1N[C@H]2NCCC[C@@H]2O1: 0.147
- N#C[C@]1(C=O)CCCS[C@H]1C(=O)N[C@@H]1N[C@H]2NCCC[C@H]2O1: 0.172
- N#C[C@]1(C=O)CCCS[C@H]1C(=O)N[C@H]1N[C@@H]2NCCC[C@H]2O1: 0.195